Enthalpies of isomers (computed, gas phase, 298.15 K, ±1.1 kJ/mol):

C10H14N2O3

| isomer | ΔH relative to the lowest isomer listed (kJ/mol) |
| --- | --- |
| COc1cc(CC/C=N\O)c(CO)cn1 | 8 |
| COc1cc(CC/C=N/O)c(CO)cn1 | 0 |

C14H15NO3

| isomer | ΔH relative to the lowest isomer listed (kJ/mol) |
| --- | --- |
| C=C[C@H](O/C=C/C1CC1)c1ccc([N+](=O)[O-])cc1 | 0 |
| C=C[C@H](O/C=C\C1CC1)c1ccc([N+](=O)[O-])cc1 | 0 |